Computed geometry and vibrations (isolated molecules, Å, at the energy minimum):

NC(=O)N1CNC[C@H](C(F)(F)F)C1, C6H10F3N3O:

23
NC(=O)N1CNC[C@H](C(F)(F)F)C1 C6H10F3N3O
H 0.1831 0.1090 -2.3265
H 2.3220 -0.4123 -1.6205
F -2.7932 1.9678 0.4829
N 1.1459 -0.7359 0.0616
F -1.1039 2.4124 1.7451
C 1.6720 0.1604 -0.9708
H 0.8754 0.7501 1.4784
C 0.7839 -1.9932 -0.3962
N 0.0992 -2.7819 0.5074
O 1.0343 -2.3807 -1.5227
H 0.3175 -2.6704 1.4817
N 0.6454 0.8060 -1.7552
F -2.2825 0.6456 2.1062
H -0.1014 -0.6826 1.7625
H 0.1959 2.3647 -0.4683
C -0.8745 0.6264 0.2160
C -1.7658 1.4158 1.1378
H 0.0488 -3.7390 0.2025
H -1.1208 1.8891 -1.5328
H -1.4965 -0.1653 -0.2090
C 0.2789 -0.0223 0.9899
C -0.3127 1.5060 -0.9133
H 2.2489 0.9303 -0.4568

Harmonic vibrations (cm^-1): 52, 66, 81, 96, 159, 217, 277, 302, 352, 389, 429, 438, 446, 474, 494, 568, 571, 582, 591, 654, 711, 775, 792, 826, 894, 901, 914, 985, 1026, 1043, 1108, 1119, 1145, 1162, 1191, 1214, 1227, 1272, 1293, 1329, 1344, 1362, 1368, 1378, 1410, 1434, 1451, 1485, 1495, 1504, 1516, 1633, 1758, 3042, 3055, 3064, 3068, 3118, 3146, 3177, 3523, 3584, 3699
Zero-point energy: 114.0 kcal/mol
Entropy at 298.15 K (vibrations below 60 cm^-1 counted as 60): 448.7 J/(mol K)
Rotational constants (GHz): 1.396, 0.531, 0.450

NN[C@H]1CCC[C@@H]2CNC[C@@H]21, C8H17N3:

28
NN[C@H]1CCC[C@@H]2CNC[C@@H]21 C8H17N3
H 2.2970 -0.2698 0.3822
H -0.3336 -1.3892 2.8406
H 2.1521 1.2083 -1.2500
H -0.9921 3.0887 0.7480
H -1.3668 0.7515 2.1436
H 0.6258 -2.1976 -1.2323
C -0.0150 -0.9184 1.9100
H 0.2429 1.2989 0.3432
H -1.2468 -0.7315 -1.3519
C -1.1042 0.0087 1.3883
H -1.5229 1.8585 -1.3316
N -1.8829 2.7908 0.3554
C -0.3129 -0.3023 -0.9809
C 0.6467 -1.3965 -0.4891
H 0.4442 -0.3073 -3.0003
H -0.5596 -2.6425 0.7694
C -0.6625 0.7068 0.1103
C 0.5270 0.3115 -2.1044
H 0.8781 -0.3340 2.1474
H 0.2355 1.3249 -2.3826
C 0.3101 -1.9886 0.8744
H 2.7962 -1.4535 -0.8197
C 2.0254 -0.7225 -0.5738
N 1.9189 0.3035 -1.6285
H 1.1351 -2.6180 1.2151
H -2.5019 2.6013 1.1308
H -2.0103 -0.5628 1.1674
N -1.7234 1.5811 -0.3811

Harmonic vibrations (cm^-1): 73, 93, 126, 165, 218, 268, 288, 326, 346, 392, 443, 469, 512, 584, 631, 716, 752, 824, 830, 865, 878, 896, 924, 938, 952, 962, 983, 1029, 1049, 1074, 1092, 1111, 1112, 1146, 1166, 1178, 1195, 1220, 1240, 1258, 1270, 1287, 1296, 1316, 1336, 1343, 1356, 1366, 1379, 1386, 1400, 1408, 1414, 1457, 1490, 1495, 1504, 1509, 1519, 1530, 1682, 2887, 3021, 3026, 3028, 3031, 3035, 3035, 3057, 3068, 3073, 3077, 3083, 3084, 3417, 3536, 3566, 3566
Zero-point energy: 162.5 kcal/mol
Entropy at 298.15 K (vibrations below 60 cm^-1 counted as 60): 413.8 J/(mol K)
Rotational constants (GHz): 1.487, 1.008, 0.701

COc1cccc(C=O)c1C(C)C, C11H14O2:

27
COc1cccc(C=O)c1C(C)C C11H14O2
H -0.0816 2.8268 -1.3123
H -1.7232 -2.9652 0.0497
H 1.9067 -2.0622 -0.1967
O 1.1533 -1.4235 3.0472
H 0.1349 1.6241 -3.1539
H -1.5620 1.7700 -2.6291
C -0.0929 0.8010 -0.5879
H -1.7741 -1.6017 -1.0698
C -1.5644 -1.8907 -0.0439
H 1.0905 0.4322 3.7944
O -0.4905 0.2226 -1.7532
C 0.8929 -2.2271 -0.5601
C 0.1276 -0.0728 0.4957
C 0.9552 -0.2362 2.9240
H 1.0873 2.3023 2.7564
H 0.6579 3.7925 0.8210
C -0.1267 -1.5623 0.3661
C 0.5791 0.5085 1.6933
H -2.2800 -1.3896 0.6086
C 0.7531 1.8935 1.8119
C -0.7558 1.0698 -2.8539
C 0.5163 2.7249 0.7361
H 0.7164 -3.3027 -0.5890
C 0.0966 2.1769 -0.4703
H 0.0257 -1.9856 1.3526
H 0.8184 -1.8399 -1.5743
H -1.0610 0.4145 -3.6628

Harmonic vibrations (cm^-1): 37, 57, 82, 107, 182, 189, 215, 221, 224, 247, 281, 300, 310, 371, 415, 442, 515, 537, 555, 580, 641, 708, 757, 797, 805, 900, 909, 938, 955, 977, 983, 1017, 1077, 1116, 1139, 1144, 1176, 1181, 1193, 1217, 1232, 1247, 1295, 1337, 1370, 1396, 1404, 1415, 1442, 1478, 1494, 1499, 1501, 1505, 1508, 1512, 1518, 1526, 1626, 1641, 1754, 2916, 3022, 3038, 3040, 3092, 3105, 3110, 3124, 3137, 3155, 3156, 3178, 3202, 3226
Zero-point energy: 142.5 kcal/mol
Entropy at 298.15 K (vibrations below 60 cm^-1 counted as 60): 472.9 J/(mol K)
Rotational constants (GHz): 1.030, 0.759, 0.485

O=C(C(=O)[N+](=O)[O-])c1ccncc1, C7H4N2O4:

17
O=C(C(=O)[N+](=O)[O-])c1ccncc1 C7H4N2O4
C 1.3003 0.0914 0.2375
H -1.2231 0.0245 1.3783
C -0.0640 0.6008 -1.7580
H 0.8479 0.6641 -2.3329
O 1.0194 0.4463 2.6386
C 1.3625 -0.2286 1.7323
C -1.2063 0.2347 0.3187
O 2.6633 -1.7258 3.0134
N 2.0363 -1.5824 1.9894
N -2.4606 0.7216 -1.6704
C -1.3062 0.7926 -2.3429
O 2.3658 0.1992 -0.3194
O 1.8074 -2.4129 1.1213
C -2.3980 0.4478 -0.3674
H -1.3854 1.0131 -3.3987
C -0.0160 0.3159 -0.3955
H -3.3433 0.3975 0.1557

Harmonic vibrations (cm^-1): 16, 36, 58, 127, 148, 176, 248, 302, 326, 377, 424, 432, 500, 539, 669, 684, 721, 754, 769, 821, 853, 890, 907, 990, 1006, 1011, 1088, 1107, 1111, 1239, 1256, 1304, 1360, 1362, 1442, 1527, 1610, 1632, 1639, 1749, 1876, 3187, 3189, 3210, 3218
Zero-point energy: 68.5 kcal/mol
Entropy at 298.15 K (vibrations below 60 cm^-1 counted as 60): 440.0 J/(mol K)
Rotational constants (GHz): 1.931, 0.473, 0.438

FCCCCF, C4H8F2:

14
FCCCCF C4H8F2
H -1.5208 0.1297 -0.0834
H 1.5571 1.2294 -1.9600
H -0.7569 -2.1347 0.6529
F -0.4379 1.4075 -2.0811
H 1.5190 -0.1325 0.0819
C 0.6982 1.2534 -1.2913
H -0.5112 0.8628 1.1544
C -0.5922 0.0098 0.4773
C 0.5908 -0.0110 -0.4791
H 0.7654 2.1331 -0.6500
H 0.5093 -0.8630 -1.1573
F 0.4357 -1.3995 2.0871
C -0.6974 -1.2531 1.2918
H -1.5590 -1.2320 1.9568

Harmonic vibrations (cm^-1): 59, 113, 159, 250, 288, 456, 545, 757, 848, 901, 972, 983, 1089, 1100, 1121, 1176, 1227, 1265, 1294, 1332, 1351, 1422, 1425, 1433, 1479, 1493, 1523, 1524, 3039, 3047, 3053, 3056, 3084, 3102, 3113, 3116
Zero-point energy: 74.6 kcal/mol
Entropy at 298.15 K (vibrations below 60 cm^-1 counted as 60): 346.3 J/(mol K)
Rotational constants (GHz): 10.127, 1.452, 1.346

C#C[C@]1([C@H](N)NC(C)=O)CC[C@H](F)S1, C9H13FN2OS:

27
C#C[C@]1([C@H](N)NC(C)=O)CC[C@H](F)S1 C9H13FN2OS
H 1.2441 0.7164 2.0026
S -1.7704 1.0048 1.8517
N -0.0042 -1.1094 -1.1654
O 0.9772 0.5975 -2.2825
C -0.3128 -1.2900 1.7085
C -0.7860 2.5158 1.8085
H 1.1482 2.9809 1.0265
H 1.4717 0.5053 0.2608
N -2.2236 -1.0094 -0.4687
C 1.8089 -1.6035 -2.7001
H -0.9795 0.6671 -0.9731
H 1.5189 -2.6339 -2.5081
C 0.3420 2.2768 0.8285
H 1.8142 -1.4176 -3.7707
C -0.4988 -0.0301 0.9971
H -1.4279 3.3581 1.5625
C -0.9606 -0.2945 -0.4581
F -0.2550 2.7724 3.0662
H 0.0300 -3.2487 2.7968
C 0.7735 0.8332 1.0277
H -2.5642 -1.0673 -1.4199
H 2.8197 -1.4431 -2.3297
C 0.8964 -0.5976 -2.0455
H -0.0098 2.4384 -0.1899
C -0.1225 -2.3358 2.2767
H -2.9136 -0.4910 0.0612
H -0.0158 -2.0947 -0.9633

Harmonic vibrations (cm^-1): 32, 38, 63, 74, 80, 131, 137, 164, 197, 224, 276, 288, 330, 343, 378, 409, 449, 453, 478, 487, 523, 594, 616, 620, 646, 647, 659, 710, 751, 821, 879, 897, 950, 979, 983, 1003, 1026, 1058, 1061, 1077, 1115, 1141, 1163, 1210, 1224, 1265, 1286, 1296, 1344, 1358, 1362, 1375, 1405, 1416, 1480, 1486, 1493, 1495, 1546, 1657, 1736, 2170, 3058, 3068, 3075, 3080, 3115, 3126, 3140, 3141, 3154, 3462, 3499, 3583, 3632
Zero-point energy: 135.4 kcal/mol
Entropy at 298.15 K (vibrations below 60 cm^-1 counted as 60): 516.2 J/(mol K)
Rotational constants (GHz): 0.938, 0.438, 0.377